Calculated conformers (isolated molecules, atoms numbered as in the SMILES, hydrogens last, ±0.1 kcal/mol):

CS(=O)(=O)[C@@H]1CN[C@@H]2CC[C@H]12

conformer	shape	ΔE (kcal/mol)
1	C1-S2-C5-C6 -77°	0.00
2	C1-S2-C5-C6 170°	0.02
3	C1-S2-C5-C6 170°	0.32
4	C1-S2-C5-C6 -76°	0.37
5	C1-S2-C5-C6 64°	2.47

CS(=O)(=O)[C@@H]1CN[C@H]2CC[C@@H]21

conformer	shape	ΔE (kcal/mol)
1	C1-S2-C5-C6 -178°	0.00
2	C1-S2-C5-C6 -178°	0.58
3	C1-S2-C5-C6 -68°	1.19
4	C1-S2-C5-C6 63°	3.41